## Calculated conformers of CC(=O)NCC(=O)Nc1cccc(Cl)c1 (gas phase, atoms numbered as in the SMILES, hydrogens last, machine-learned potential, ±0.4 kJ/mol)

| conformer | shape | ΔE (kJ/mol) |
| --- | --- | --- |
| 1 | C1-C2-N4-C5 -179°; C2-N4-C5-C6 -82°; N4-C5-C6-O7 -112°; C5-C6-N8-C9 -177°; C6-N8-C9-C10 177°; hydrogen bond N8-H···O3 1.94 Å | 0.0 |
| 2 | C1-C2-N4-C5 -175°; C2-N4-C5-C6 -84°; N4-C5-C6-O7 -114°; C5-C6-N8-C9 -175°; C6-N8-C9-C10 -7°; hydrogen bond N8-H···O3 1.94 Å | 0.1 |
| 3 | C1-C2-N4-C5 -179°; C2-N4-C5-C6 -82°; N4-C5-C6-O7 -113°; C5-C6-N8-C9 -177°; C6-N8-C9-C10 -4°; hydrogen bond N8-H···O3 1.93 Å | 0.1 |
| 4 | C1-C2-N4-C5 180°; C2-N4-C5-C6 -180°; N4-C5-C6-O7 0°; C5-C6-N8-C9 180°; C6-N8-C9-C10 -180° | 10.8 |
| 5 | C1-C2-N4-C5 -179°; C2-N4-C5-C6 180°; N4-C5-C6-O7 -1°; C5-C6-N8-C9 179°; C6-N8-C9-C10 1° | 10.9 |